**Calculated proton affinities (isolated molecules, 298.15 K, ±1.8 kJ/mol)**

**C=CCN=C=S**

ion formed: atom | proton affinity (kJ/mol)
- C=CC[NH+]=C=S: N | 811
- C=CCN=C=[SH+]: S | 800

**CC#CCN=C=S**

- CC#CC[NH+]=C=S: N | 818
- CC#CCN=C=[SH+]: S | 798

**CC(=O)CCN=C=S**

- CC(=O)CC[NH+]=C=S: N | 848
- CC(=[OH+])CCN=C=S: O | 847
- CC(=O)CCN=C=[SH+]: S | 817

**CC(=O)NCN=C=S**

- CC(=[OH+])NCN=C=S: O | 879
- CC(=O)NC[NH+]=C=S: N | 840
- CC(=O)NCN=C=[SH+]: S | 808

**CC(C)CN=C=S**

- CC(C)C[NH+]=C=S: N | 818
- CC(C)CN=C=[SH+]: S | 811

**CCCN=C=S**

- CCC[NH+]=C=S: N | 814
- CCCN=C=[SH+]: S | 807

**CN=C=S**

- C[NH+]=C=S: N | 798
- CN=C=[SH+]: S | 793

**COC(=O)CN=C=S**

- COC(=[OH+])CN=C=S: O | 824
- COC(=O)C[NH+]=C=S: N | 821
- COC(=O)CN=C=[SH+]: S | 794
- C[OH+]C(=O)CN=C=S: O | 744